Electron affinities of radicals (calculated, gas phase, 298.15 K, ±3 kJ/mol):

radical                              anion                                 electron affinity (kJ/mol)
[CH2]C(=O)Nc1cccc(CC[N+](=O)[O-])c1  [CH2-]C(=O)Nc1cccc(CC[N+](=O)[O-])c1  208.8
O=C1OCC(c2ccco2)[C]1c1ccccc1         O=C1OCC(c2ccco2)[C-]1c1ccccc1         214.4
[O]c1cccc2cc(C(=O)O)[nH]c12          O=C(O)c1cc2cccc([O-])c2[nH]1          234.2
[CH2]C(=O)Oc1cccc(C(=O)NCC(C)C)c1    [CH2-]C(=O)Oc1cccc(C(=O)NCC(C)C)c1    236.6
[C]#CC1CCC(C)CC1                     [C-]#CC1CCC(C)CC1                     284.0
CC(=O)[N]c1cccc(CC[N+](=O)[O-])c1    CC(=O)[N-]c1cccc(CC[N+](=O)[O-])c1    286.5
O=C(O)C1=Cc2cccc(O)c2[N]1            O=C(O)c1cc2cccc(O)c2[n-]1             288.8
CC(=O)Oc1cccc(C(=O)[N]CC(C)C)c1      CC(=O)Oc1cccc(C(=O)[N-]CC(C)C)c1      293.2
[O]C(=O)c1cc2cccc(O)c2[nH]1          O=C([O-])c1cc2cccc(O)c2[nH]1          381.2